Calculated effects of one substituent (isolated molecules, 298.15 K, ±0.5 kcal/mol)

**Bond dissociation enthalpy**

substituent    molecule               product                    bond dissociation enthalpy (kcal/mol)
phenyl         COCNC(=O)C(N)c1ccccc1  COCN[C]=O + N[CH]c1ccccc1  71.1
carboxy        COCNC(=O)C(N)C(=O)O    COCN[C]=O + N[CH]C(=O)O    72.1
methyl         COCNC(=O)C(C)N         COCN[C]=O + C[CH]N         82.7
dimethylamino  COCNC(=O)C(N)N(C)C     COCN[C]=O + CN(C)[CH]N     83.0
acetamido      COCNC(=O)C(N)NC(C)=O   COCN[C]=O + CC(=O)N[CH]N   86.2

substituent     molecule                          product                                   bond dissociation enthalpy (kcal/mol)
4-nitrophenyl   COCC(CC=O)c1ccc([N+](=O)[O-])cc1  [CH2]OC + O=CC[CH]c1ccc([N+](=O)[O-])cc1  74.0
methoxy         COCC(CC=O)OC                      [CH2]OC + CO[CH]CC=O                      81.3
trimethylsilyl  COCC(CC=O)[Si](C)(C)C             [CH2]OC + C[Si](C)(C)[CH]CC=O             83.8
allyl           C=CCC(CC=O)COC                    C=CC[CH]CC=O + [CH2]OC                    86.7
H               COCCCC=O                          [CH2]OC + [CH2]CC=O                       87.2

**Proton affinity**

substituent  molecule               product                    proton affinity (kcal/mol)
chloro       Clc1nccc(Br)n1         Clc1nccc(Br)[nH+]1         203.7
cyanomethyl  N#CCc1nccc(Br)n1       N#CCc1nccc(Br)[nH+]1       206.9
acetoxy      CC(=O)Oc1nccc(Br)n1    CC(=O)Oc1nccc(Br)[nH+]1    213.5
ethyl        CCc1nccc(Br)n1         CCc1nccc(Br)[nH+]1         213.8
benzyl       Brc1ccnc(Cc2ccccc2)n1  Brc1ccnc(Cc2ccccc2)[nH+]1  218.9